## Conformers (calculated, isolated molecules, atoms numbered as in the SMILES, hydrogens last, machine-learned potential, ±0.1 kcal/mol)

### C[C@@]1(NO)C[C@@H](C(=O)O)C[C@]1(Cl)C(=O)N(C#N)c1nnn[nH]1

conformer: shape | relative energy (kcal/mol)
- 1: C1-C2-N3-O4 -54°; C2-N3-O4-H27 -133°; C5-C6-C7-O8 134°; C6-C7-O9-H31 -178°; C10-C11-C13-O14 -13°; hydrogen bond N22-H···O14 2.06 Å | 0.00
- 2: C1-C2-N3-O4 65°; C2-N3-O4-H27 126°; C5-C6-C7-O8 -106°; C6-C7-O9-H31 -178°; C10-C11-C13-O14 -130°; hydrogen bond N3-H···O14 2.15 Å; hydrogen bond N22-H···O14 2.08 Å | 0.26
- 3: C1-C2-N3-O4 -63°; C2-N3-O4-H27 121°; C5-C6-C7-O8 144°; C6-C7-O9-H31 -177°; C10-C11-C13-O14 150°; hydrogen bond N22-H···O14 2.05 Å | 3.44
- 4: C1-C2-N3-O4 62°; C2-N3-O4-H27 -122°; C5-C6-C7-O8 102°; C6-C7-O9-H31 178°; C10-C11-C13-O14 -110°; hydrogen bond N3-H···O14 2.05 Å | 3.68
- 5: C1-C2-N3-O4 61°; C2-N3-O4-H27 124°; C5-C6-C7-O8 7°; C6-C7-O9-H31 -178°; C10-C11-C13-O14 -101°; hydrogen bond N22-H···O14 2.07 Å | 5.87

### C[C@@]1(NO)C[C@H](C(=O)O)C[C@@]1(Cl)C(=O)N(C#N)c1nnn[nH]1

- 1: C1-C2-N3-O4 70°; C2-N3-O4-H27 -131°; C5-C6-C7-O8 -125°; C6-C7-O9-H31 180°; C10-C11-C13-O14 16°; hydrogen bond N22-H···O14 2.05 Å | 0.00
- 2: C1-C2-N3-O4 -71°; C2-N3-O4-H27 125°; C5-C6-C7-O8 -110°; C6-C7-O9-H31 -178°; C10-C11-C13-O14 115°; hydrogen bond N22-H···O14 2.06 Å | 1.56
- 3: C1-C2-N3-O4 -31°; C2-N3-O4-H27 -112°; C5-C6-C7-O8 8°; C6-C7-O9-H31 -180°; C10-C11-C13-O14 112°; hydrogen bond N22-H···O14 2.07 Å | 1.65
- 4: C1-C2-N3-O4 169°; C2-N3-O4-H27 -121°; C5-C6-C7-O8 1°; C6-C7-O9-H31 179°; C10-C11-C13-O14 138°; hydrogen bond N3-H···O14 2.30 Å; hydrogen bond N22-H···O14 2.08 Å | 2.80
- 5: C1-C2-N3-O4 -45°; C2-N3-O4-H27 -124°; C5-C6-C7-O8 0°; C6-C7-O9-H31 179°; C10-C11-C13-O14 121°; hydrogen bond N22-H···O14 2.06 Å | 3.86

### C[C@@]1(NO)C[C@H](C(=O)O)C[C@]1(Cl)C(=O)N(C#N)c1nnn[nH]1

- 1: C1-C2-N3-O4 61°; C2-N3-O4-H27 103°; C5-C6-C7-O8 16°; C6-C7-O9-H31 -178°; C10-C11-C13-O14 -128°; hydrogen bond N3-H···O14 2.15 Å; hydrogen bond O4-H···O8 1.94 Å; hydrogen bond N22-H···O14 2.08 Å | 0.00
- 2: C1-C2-N3-O4 -82°; C2-N3-O4-H27 121°; C5-C6-C7-O8 -67°; C6-C7-O9-H31 -178°; C10-C11-C13-O14 -178°; hydrogen bond N3-H···O8 2.15 Å; hydrogen bond N22-H···O14 2.05 Å | 5.16
- 3: C1-C2-N3-O4 168°; C2-N3-O4-H27 143°; C5-C6-C7-O8 -100°; C6-C7-O9-H31 -178°; C10-C11-C13-O14 1°; hydrogen bond N22-H···O14 2.06 Å | 5.22
- 4: C1-C2-N3-O4 -19°; C2-N3-O4-H27 -91°; C5-C6-C7-O8 -150°; C6-C7-O9-H31 176°; C10-C11-C13-O14 -128°; hydrogen bond O4-H···O14 2.02 Å | 7.37

### CC(C)c1cccc2ncnnc12

conformer: shape; relative energy (kcal/mol)
- 1: C1-C2-C4-C5 -62°; 0.00
- 2: C1-C2-C4-C5 116°; 0.13

### N[C@@H]1CCC[C@@H]2C[C@@H](C/C=N/O)CCNC[C@]21CCO

conformer: shape | relative energy (kcal/mol)
- 1: H21-N1-C2-C3 -48°; C7-C8-C9-C10 -166°; C8-C9-C10-N11 -113°; C10-N11-O12-H37 179°; C16-C17-C18-C19 57°; N1 on C2 equatorial; C7 on C6 equatorial; C16 on C17 equatorial; C18 on C17 axial; hydrogen bond O20-H···N1 1.85 Å | 0.00
- 2: H21-N1-C2-C3 -131°; C7-C8-C9-C10 -58°; C8-C9-C10-N11 120°; C10-N11-O12-H37 -180°; C16-C17-C18-C19 80°; N1 on C2 equatorial; C7 on C6 equatorial; C16 on C17 equatorial; C18 on C17 axial; hydrogen bond O20-H···N1 1.95 Å | 2.03
- 3: H21-N1-C2-C3 -172°; C7-C8-C9-C10 -167°; C8-C9-C10-N11 113°; C10-N11-O12-H37 -180°; C16-C17-C18-C19 163°; N1 on C2 equatorial; C7 on C6 equatorial; C16 on C17 equatorial; C18 on C17 axial; hydrogen bond O20-H···N1 1.88 Å | 3.72
- 4: H21-N1-C2-C3 -63°; C7-C8-C9-C10 -167°; C8-C9-C10-N11 -114°; C10-N11-O12-H37 179°; C16-C17-C18-C19 175°; N1 on C2 equatorial; C7 on C6 equatorial; C16 on C17 equatorial; C18 on C17 axial | 5.36
- 5: H21-N1-C2-C3 -68°; C7-C8-C9-C10 66°; C8-C9-C10-N11 -120°; C10-N11-O12-H37 179°; C16-C17-C18-C19 -73°; N1 on C2 equatorial; C7 on C6 equatorial; C16 on C17 equatorial; C18 on C17 axial | 6.03

### N[C@@H]1CCC[C@@H]2C[C@@H](C/C=N\O)CCNC[C@@]21CCO

- 1: H21-N1-C2-C3 51°; C7-C8-C9-C10 -174°; C8-C9-C10-N11 82°; C10-N11-O12-H37 178°; C16-C17-C18-C19 -74°; N1 on C2 axial; C7 on C6 axial; C16 on C17 equatorial; C18 on C17 axial | 0.00
- 2: H21-N1-C2-C3 -47°; C7-C8-C9-C10 -63°; C8-C9-C10-N11 -80°; C10-N11-O12-H37 -179°; C16-C17-C18-C19 -73°; N1 on C2 axial; C7 on C6 axial; C16 on C17 equatorial; C18 on C17 axial | 0.28
- 3: H21-N1-C2-C3 -44°; C7-C8-C9-C10 -64°; C8-C9-C10-N11 -81°; C10-N11-O12-H37 -178°; C16-C17-C18-C19 76°; N1 on C2 axial; C7 on C6 axial; C16 on C17 equatorial; C18 on C17 axial | 1.40
- 4: H21-N1-C2-C3 -49°; C7-C8-C9-C10 71°; C8-C9-C10-N11 136°; C10-N11-O12-H37 -179°; C16-C17-C18-C19 -78°; N1 on C2 axial; C7 on C6 axial; C16 on C17 equatorial; C18 on C17 axial | 2.06
- 5: H21-N1-C2-C3 47°; C7-C8-C9-C10 68°; C8-C9-C10-N11 96°; C10-N11-O12-H37 180°; C16-C17-C18-C19 69°; hydrogen bond O20-H···N15 1.82 Å | 2.82